# Electron affinities of radicals, computed (isolated molecules, 298.15 K, machine-learned potential, ±0.5 kcal/mol)

| radical | anion | electron affinity (kcal/mol) |
| --- | --- | --- |
| Cc1ccc2ccc([S])nc2c1 | Cc1ccc2ccc([S-])nc2c1 | 64.1 |